## Computed proton affinities of O=[N+]([O-])c1nccc(Cc2ccccc2)n1 (isolated molecules, 298.15 K, ±0.6 kcal/mol)

| ion formed | atom | proton affinity (kcal/mol) |
| --- | --- | --- |
| O=[N+]([O-])c1nccc(Cc2ccccc2)[nH+]1 | N | 211.7 |
| O=[N+]([O-])c1nc(Cc2ccccc2)cc[nH+]1 | N | 208.1 |